Electron affinities of radicals (computed, gas phase, 298.15 K, ±0.02 eV)

radical	anion	electron affinity (eV)
N#Cc1cccc(C(=O)[CH]C(F)(F)F)c1	N#Cc1cccc(C(=O)[CH-]C(F)(F)F)c1	3.334
[CH2]S(=O)(=O)c1nc(C(F)(F)F)cs1	[CH2-]S(=O)(=O)c1nc(C(F)(F)F)cs1	3.003
CC(C)(C)[CH]C(=O)SCC(=O)O	CC(C)(C)[CH-]C(=O)SCC(=O)O	3.033
CC(C)(C)CC(=O)S[CH]C(=O)O	CC(C)(C)CC(=O)S[CH-]C(=O)O	2.247
CC(C)(C)CC(=O)SCC([O])=O	CC(C)(C)CC(=O)SCC(=O)[O-]	3.795
COc1cnccc1[S]	COc1cnccc1[S-]	2.820
[NH]c1ccc(CS)cc1	[NH-]c1ccc(CS)cc1	1.816
Nc1ccc(C[S])cc1	Nc1ccc(C[S-])cc1	2.101